# Bond dissociation enthalpy by substituent, computed (gas phase, 298.15 K, from a machine-learned potential, ±1.9 kJ/mol)

{"substituent": "amino", "molecule": "NCc1cccc(C(F)F)c1", "product": "NCc1[c]ccc(C(F)F)c1 + [H]", "bond_dissociation_enthalpy_kj_per_mol": 472.3}
{"substituent": "4-fluorophenyl", "molecule": "Fc1ccc(Cc2cccc(C(F)F)c2)cc1", "product": "Fc1ccc(Cc2[c]ccc(C(F)F)c2)cc1 + [H]", "bond_dissociation_enthalpy_kj_per_mol": 472.8}
{"substituent": "4-pyridyl", "molecule": "FC(F)c1cccc(Cc2ccncc2)c1", "product": "FC(F)c1cc[c]c(Cc2ccncc2)c1 + [H]", "bond_dissociation_enthalpy_kj_per_mol": 473.7}
{"substituent": "ethynyl", "molecule": "C#CCc1cccc(C(F)F)c1", "product": "C#CCc1[c]ccc(C(F)F)c1 + [H]", "bond_dissociation_enthalpy_kj_per_mol": 473.8}
{"substituent": "chloro", "molecule": "FC(F)c1cccc(CCl)c1", "product": "FC(F)c1cc[c]c(CCl)c1 + [H]", "bond_dissociation_enthalpy_kj_per_mol": 474.9}

{"substituent": "fluoro", "molecule": "OOCCF", "product": "[O]O + [CH2]CF", "bond_dissociation_enthalpy_kj_per_mol": 292.0}
{"substituent": "trifluoromethyl", "molecule": "OOCCC(F)(F)F", "product": "[O]O + [CH2]CC(F)(F)F", "bond_dissociation_enthalpy_kj_per_mol": 292.1}
{"substituent": "methyl", "molecule": "CCCOO", "product": "[CH2]CC + [O]O", "bond_dissociation_enthalpy_kj_per_mol": 294.1}
{"substituent": "2-hydroxyethyl", "molecule": "OCCCCOO", "product": "[CH2]CCCO + [O]O", "bond_dissociation_enthalpy_kj_per_mol": 302.2}
{"substituent": "aminomethyl", "molecule": "NCCCOO", "product": "[CH2]CCN + [O]O", "bond_dissociation_enthalpy_kj_per_mol": 309.9}

{"substituent": "H", "molecule": "NCC[SiH3]", "product": "NC[CH][SiH3] + [H]", "bond_dissociation_enthalpy_kj_per_mol": 405.7}
{"substituent": "4-(trifluoromethyl)phenyl", "molecule": "NCC[SiH2]c1ccc(C(F)(F)F)cc1", "product": "NC[CH][SiH2]c1ccc(C(F)(F)F)cc1 + [H]", "bond_dissociation_enthalpy_kj_per_mol": 406.7}
{"substituent": "cyano", "molecule": "N#C[SiH2]CCN", "product": "N#C[SiH2][CH]CN + [H]", "bond_dissociation_enthalpy_kj_per_mol": 407.6}
{"substituent": "acetamido", "molecule": "CC(=O)N[SiH2]CCN", "product": "CC(=O)N[SiH2][CH]CN + [H]", "bond_dissociation_enthalpy_kj_per_mol": 409.5}
{"substituent": "amino", "molecule": "NCC[SiH2]N", "product": "NC[CH][SiH2]N + [H]", "bond_dissociation_enthalpy_kj_per_mol": 411.4}